## Enthalpies of isomers (calculated, isolated molecules, 298.15 K)

### C11H16FN3O (±1.1 kJ/mol)

{"isomer": "F[C@@H]1CCCCC[C@H]1OCc1ccnnn1", "relative_enthalpy_kj_per_mol": 0.0}
{"isomer": "F[C@@H]1CCCCC[C@@H]1OCc1ccnnn1", "relative_enthalpy_kj_per_mol": 6.2}

### C15H13NO2 (±1.2 kJ/mol)

{"isomer": "Cc1ccc(/C=C/c2ccc([N+](=O)[O-])cc2)cc1", "relative_enthalpy_kj_per_mol": 0.0}
{"isomer": "Cc1ccc(/C=C\\c2ccc([N+](=O)[O-])cc2)cc1", "relative_enthalpy_kj_per_mol": 12.6}

### C8H11F3O3 (±3 kJ/mol)

{"isomer": "O=C(O)[C@H]1CC[C@H](OC(F)(F)F)CC1", "relative_enthalpy_kj_per_mol": 0.0}
{"isomer": "CC(C)[C@@H]1COC(=O)[C@H]1OC(F)(F)F", "relative_enthalpy_kj_per_mol": 80.8}

### C8H10F6 (±1 kJ/mol)

{"isomer": "FC(F)(F)[C@@H]1CCCC[C@H]1C(F)(F)F", "relative_enthalpy_kj_per_mol": 0.0}
{"isomer": "FC(F)(F)[C@@H]1CCCC[C@@H]1C(F)(F)F", "relative_enthalpy_kj_per_mol": 6.8}

### C13H16N2O3 (±1.2 kJ/mol)

{"isomer": "C=C[C@@H](O/C=C/N(C)C)c1ccc([N+](=O)[O-])cc1", "relative_enthalpy_kj_per_mol": 0.0}
{"isomer": "C=C[C@@H](O/C=C\\N(C)C)c1ccc([N+](=O)[O-])cc1", "relative_enthalpy_kj_per_mol": 4.6}

### C7H14O (±0.8 kJ/mol)

{"isomer": "CO[C@@H]1CCC[C@H]1C", "relative_enthalpy_kj_per_mol": 0.0}
{"isomer": "CO[C@@H]1CCC[C@@H]1C", "relative_enthalpy_kj_per_mol": 0.9}

### C11H18O3 (±1 kJ/mol)

{"isomer": "C=C[C@@H](O/C=C/C(C)(C)C)OC(C)=O", "relative_enthalpy_kj_per_mol": 0.0}
{"isomer": "C=C[C@@H](O/C=C\\C(C)(C)C)OC(C)=O", "relative_enthalpy_kj_per_mol": 4.0}

### C9H17F (±0.8 kJ/mol)

{"isomer": "CC(C)[C@@H]1CC[C@@H](CF)C1", "relative_enthalpy_kj_per_mol": 0.0}
{"isomer": "CC(C)[C@@H]1CC[C@H](CF)C1", "relative_enthalpy_kj_per_mol": 0.1}